Computed isomers (isolated molecules, 298.15 K, ±0.009 eV):

**C4H4F2N2O2**

{"isomer": "O=[N+]([O-])/N=C/C=C\\C(F)F", "enthalpy_above_the_lowest_of_these_ev": 0.118}
{"isomer": "O=[N+]([O-])/N=C\\C=C/C(F)F", "enthalpy_above_the_lowest_of_these_ev": 0.184}
{"isomer": "O=[N+]([O-])/N=C\\C=C\\C(F)F", "enthalpy_above_the_lowest_of_these_ev": 0.058}
{"isomer": "O=[N+]([O-])/N=C/C=C/C(F)F", "enthalpy_above_the_lowest_of_these_ev": 0.000}

**C9H12O2**

{"isomer": "C#C[C@@H]1C[C@H](CO)CCC1=O", "enthalpy_above_the_lowest_of_these_ev": 0.038}
{"isomer": "C#C[C@@H]1C[C@@H](CO)CCC1=O", "enthalpy_above_the_lowest_of_these_ev": 0.000}

**C11H12O**

{"isomer": "C=Cc1cccc(/C=C\\OC)c1", "enthalpy_above_the_lowest_of_these_ev": 0.030}
{"isomer": "C=Cc1cccc(/C=C/OC)c1", "enthalpy_above_the_lowest_of_these_ev": 0.000}